Isomers, computed (isolated molecules, 298.15 K):

**C15H17NO2 (±0.3 kcal/mol)**

| isomer | enthalpy above the lowest of these (kcal/mol) |
| --- | --- |
| CCO[C@@H]1C[C@H](C#N)[C@H](C(=O)c2ccccc2)C1 | 4.1 |
| CCO[C@@H]1C[C@@H](C#N)[C@H](C(=O)c2ccccc2)C1 | 0.0 |
| CCO[C@@H]1C[C@@H](C#N)[C@@H](C(=O)c2ccccc2)C1 | 2.6 |
| CCO[C@H]1C[C@@H](C#N)[C@H](C(=O)c2ccccc2)C1 | 0.3 |

**C4H9NOSi (±0.17 kcal/mol)**

| isomer | enthalpy above the lowest of these (kcal/mol) |
| --- | --- |
| C/C=N\C(=O)C[SiH3] | 1.3 |
| C/C=N/C(=O)C[SiH3] | 0.0 |

**C13H21BrN5O2P (±0.3 kcal/mol)**

| isomer | enthalpy above the lowest of these (kcal/mol) |
| --- | --- |
| C[P@@](CNN)[C@@H]1CC[C@@H](C(=O)Nc2cncc(NO)c2Br)C1 | 0.9 |
| C[P@@](CNN)[C@H]1CC[C@@H](C(=O)Nc2cncc(NO)c2Br)C1 | 1.2 |
| C[P@@](CNN)[C@@H]1CC[C@H](C(=O)Nc2cncc(NO)c2Br)C1 | 0.6 |
| C[P@@](CNN)[C@H]1CC[C@H](C(=O)Nc2cncc(NO)c2Br)C1 | 0.0 |

**C11H9F3O2 (±0.7 kcal/mol)**

| isomer | enthalpy above the lowest of these (kcal/mol) |
| --- | --- |
| O=C1O[C@@H](C(F)(F)F)C[C@@H]1c1ccccc1 | 0.5 |
| O=C1O[C@@H](c2ccccc2)C[C@@H]1C(F)(F)F | 0.0 |
| C=COC(=O)Cc1ccc(C(F)(F)F)cc1 | 16.1 |

**C6H12ClNO (±0.19 kcal/mol)**

| isomer | enthalpy above the lowest of these (kcal/mol) |
| --- | --- |
| CO[C@@H]1CC[C@H](Cl)NC1 | 4.7 |
| CO[C@@H]1CC[C@@H](Cl)NC1 | 0.0 |

**C12H14O (±0.2 kcal/mol)**

| isomer | enthalpy above the lowest of these (kcal/mol) |
| --- | --- |
| C=CCc1cccc(/C=C\CO)c1 | 1.9 |
| C=CCc1cccc(/C=C/CO)c1 | 0.0 |

**C7H12ClNO (±0.2 kcal/mol)**

| isomer | enthalpy above the lowest of these (kcal/mol) |
| --- | --- |
| CC(=O)[C@@H]1CCCN[C@H]1Cl | 0.5 |
| CC(=O)[C@@H]1CCCN[C@@H]1Cl | 0.0 |

**C11H22N4O2S (±0.3 kcal/mol)**

| isomer | enthalpy above the lowest of these (kcal/mol) |
| --- | --- |
| NS(=O)(=O)[C@@H]1N[C@@H]2CCC[C@@H]2N[C@H]2CCCN[C@@H]21 | 5.5 |
| NS(=O)(=O)[C@@H]1N[C@@H]2CCC[C@H]2N[C@@H]2CCCN[C@@H]12 | 3.9 |
| NS(=O)(=O)[C@@H]1N[C@@H]2CCC[C@@H]2N[C@@H]2CCCN[C@H]12 | 6.7 |
| NS(=O)(=O)[C@@H]1N[C@@H]2CCC[C@@H]2N[C@@H]2CCCN[C@@H]12 | 0.0 |